Bond strengths, calculated (gas phase, 298.15 K, from a machine-learned potential, ±2 kJ/mol):

**NC(=O)N1C=CNC=C1**

bond: radicals formed, bond dissociation enthalpy (kJ/mol)
C-N: [NH2] + O=[C]N1C=CNC=C1, 405
C-N: N[C]=O + C1=CNC=C[N]1, 242
N-H: [NH]C(=O)N1C=CNC=C1 + [H], 360
C-H: NC(=O)N1[C]=CNC=C1 + [H], 406
C-H: NC(=O)N1C=[C]NC=C1 + [H], 434
N-H: NC(=O)N1C=C[N]C=C1 + [H], 281

**Nc1ccc(N2C=CNC=C2)cc1**

C-N: [NH2] + [c]1ccc(N2C=CNC=C2)cc1, 430
C-N: Nc1cc[c]cc1 + C1=CNC=C[N]1, 260
N-H: [NH]c1ccc(N2C=CNC=C2)cc1 + [H], 352
C-H: Nc1[c]cc(N2C=CNC=C2)cc1 + [H], 471
C-H: Nc1c[c]c(N2C=CNC=C2)cc1 + [H], 466
C-H: Nc1ccc(N2[C]=CNC=C2)cc1 + [H], 408
C-H: Nc1ccc(N2C=[C]NC=C2)cc1 + [H], 408
N-H: Nc1ccc(N2C=C[N]C=C2)cc1 + [H], 252

**O=C(O)CN1C=CNC=C1**

C-O: O=[C]CN1C=CNC=C1 + [OH], 445
C-C: O=[C]O + [CH2]N1C=CNC=C1, 333
C-N: [CH2]C(=O)O + C1=CNC=C[N]1, 172
O-H: [O]C(=O)CN1C=CNC=C1 + [H], 330
C-H: O=C(O)[CH]N1C=CNC=C1 + [H], 308
C-H: O=C(O)CN1[C]=CNC=C1 + [H], 376
C-H: O=C(O)CN1C=[C]NC=C1 + [H], 417
N-H: O=C(O)CN1C=C[N]C=C1 + [H], 262